## Effects of one substituent (calculated, gas phase, 298.15 K, machine-learned potential, ±0.5 kcal/mol)

### Bond dissociation enthalpy

substituent: molecule, product, bond dissociation enthalpy (kcal/mol)
vinyl: C=CC(C)CNC(C)=O, C=C[CH]C + [CH2]NC(C)=O, 68.7
phenyl: CC(=O)NCC(C)c1ccccc1, [CH2]NC(C)=O + C[CH]c1ccccc1, 71.9
acetyl: CC(=O)NCC(C)C(C)=O, [CH2]NC(C)=O + C[CH]C(C)=O, 76.1
dimethylamino: CC(=O)NCC(C)N(C)C, [CH2]NC(C)=O + C[CH]N(C)C, 76.7
carboxy: CC(=O)NCC(C)C(=O)O, [CH2]NC(C)=O + C[CH]C(=O)O, 78.0
methoxycarbonyl: COC(=O)C(C)CNC(C)=O, C[CH]C(=O)OC + [CH2]NC(C)=O, 78.4
carbamoyl: CC(=O)NCC(C)C(N)=O, [CH2]NC(C)=O + C[CH]C(N)=O, 79.3
tert-butyl: CC(=O)NCC(C)C(C)(C)C, [CH2]NC(C)=O + C[CH]C(C)(C)C, 80.4
acetamido: CC(=O)NCC(C)NC(C)=O, [CH2]NC(C)=O + C[CH]NC(C)=O, 81.0
cyclopropyl: CC(=O)NCC(C)C1CC1, [CH2]NC(C)=O + C[CH]C1CC1, 81.2
nitro: CC(=O)NCC(C)[N+](=O)[O-], [CH2]NC(C)=O + C[CH][N+](=O)[O-], 82.1
methyl: CC(=O)NCC(C)C, [CH2]NC(C)=O + C[CH]C, 82.2
hydroxy: CC(=O)NCC(C)O, [CH2]NC(C)=O + C[CH]O, 82.5
H: CCCNC(C)=O, [CH2]C + [CH2]NC(C)=O, 82.8
dimethoxyphosphoryl: COP(=O)(OC)C(C)CNC(C)=O, C[CH]P(=O)(OC)OC + [CH2]NC(C)=O, 83.8
trifluoromethyl: CC(=O)NCC(C)C(F)(F)F, [CH2]NC(C)=O + C[CH]C(F)(F)F, 84.4
aminomethyl: CC(=O)NCC(C)CN, [CH2]NC(C)=O + C[CH]CN, 84.9
methylsulfonyl: CC(=O)NCC(C)S(C)(=O)=O, [CH2]NC(C)=O + C[CH]S(C)(=O)=O, 85.8
fluoro: CC(=O)NCC(C)F, [CH2]NC(C)=O + C[CH]F, 86.0
hydroxymethyl: CC(=O)NCC(C)CO, [CH2]NC(C)=O + C[CH]CO, 87.2

substituent: molecule, product, bond dissociation enthalpy (kcal/mol)
methoxy: COCOCOC(C)=O, COC[O] + [CH2]OC(C)=O, 87.3
methylthio: CSCOCOC(C)=O, CSC[O] + [CH2]OC(C)=O, 87.4
dimethylamino: CC(=O)OCOCN(C)C, [CH2]OC(C)=O + CN(C)C[O], 88.0
chloro: CC(=O)OCOCCl, [CH2]OC(C)=O + [O]CCl, 88.0
bromo: CC(=O)OCOCBr, [CH2]OC(C)=O + [O]CBr, 88.0
H: COCOC(C)=O, C[O] + [CH2]OC(C)=O, 88.3
cyclopropyl: CC(=O)OCOCC1CC1, [CH2]OC(C)=O + [O]CC1CC1, 88.4
isopropyl: CC(=O)OCOCC(C)C, [CH2]OC(C)=O + CC(C)C[O], 88.5
acetyl: CC(=O)COCOC(C)=O, CC(=O)C[O] + [CH2]OC(C)=O, 88.5
vinyl: C=CCOCOC(C)=O, C=CC[O] + [CH2]OC(C)=O, 88.7
methyl: CCOCOC(C)=O, CC[O] + [CH2]OC(C)=O, 89.1
mercapto: CC(=O)OCOCS, [CH2]OC(C)=O + [O]CS, 89.6
ethynyl: C#CCOCOC(C)=O, C#CC[O] + [CH2]OC(C)=O, 89.6
hydroxy: CC(=O)OCOCO, [CH2]OC(C)=O + [O]CO, 89.8
aminomethyl: CC(=O)OCOCCN, [CH2]OC(C)=O + NCC[O], 89.9
hydroxymethyl: CC(=O)OCOCCO, [CH2]OC(C)=O + [O]CCO, 89.9
phenyl: CC(=O)OCOCc1ccccc1, [CH2]OC(C)=O + [O]Cc1ccccc1, 90.5
acetamido: CC(=O)NCOCOC(C)=O, CC(=O)NC[O] + [CH2]OC(C)=O, 91.0
cyano: CC(=O)OCOCC#N, [CH2]OC(C)=O + N#CC[O], 91.7
methylsulfonyl: CC(=O)OCOCS(C)(=O)=O, [CH2]OC(C)=O + CS(=O)(=O)C[O], 91.8

### Proton affinity

substituent: molecule, product, proton affinity (kcal/mol)
fluoro: CC(=O)OC(F)COc1ccccc1, CC(=[OH+])OC(F)COc1ccccc1, 201.5
bromo: CC(=O)OC(Br)COc1ccccc1, CC(=[OH+])OC(Br)COc1ccccc1, 203.1
acetyl: CC(=O)OC(COc1ccccc1)C(C)=O, CC(=O)C(COc1ccccc1)OC(C)=[OH+], 207.0
methylthio: CSC(COc1ccccc1)OC(C)=O, CSC(COc1ccccc1)OC(C)=[OH+], 208.9
H: CC(=O)OCCOc1ccccc1, CC(=[OH+])OCCOc1ccccc1, 209.2
methyl: CC(=O)OC(C)COc1ccccc1, CC(=[OH+])OC(C)COc1ccccc1, 211.0
isopropyl: CC(=O)OC(COc1ccccc1)C(C)C, CC(=[OH+])OC(COc1ccccc1)C(C)C, 211.9
methoxymethyl: COCC(COc1ccccc1)OC(C)=O, COCC(COc1ccccc1)OC(C)=[OH+], 214.4